**Isomers of C11H12O3 (calculated, isolated molecules, 298.15 K, ±0.6 kcal/mol)**

isomer: ΔH relative to the lowest isomer listed (kcal/mol)
- CCCC(=O)c1cccc(C(=O)O)c1: 0.0
- CCC(=O)c1cccc(OC(C)=O)c1: 10.3
- COc1cccc(C(=O)CC(C)=O)c1: 27.9